**Tautomeric equilibria (computed, isolated molecules, 298.15 K, ±0.6 kcal/mol)**

tautomer A	tautomer B	ΔH (A to B) (kcal/mol)	ΔG (A to B) (kcal/mol)
CC(=O)Oc1cnc(S(C)(=O)=O)cn1	C=C(O)Oc1cnc(S(C)(=O)=O)cn1	21.4	22.5
O=C(CC1CC1)c1cccc(CO)c1	OCc1cccc(C(O)=CC2CC2)c1	8.6	8.8
C=CCC(=O)c1cccc(C(C)=O)c1	C=C(O)c1cccc(C(=O)C=CC)c1	8.3	8.3
C=CCC(=O)c1cccc(C(C)=O)c1	C=CC=C(O)c1cccc(C(C)=O)c1	5.5	5.6
C=CCC(=O)c1cccc(C(C)=O)c1	CC=CC(=O)c1cccc(C(C)=O)c1	-4.0	-4.3
C=CCC(=O)c1cccc(C(C)=O)c1	C=CCC(=O)c1cccc(C(=C)O)c1	12.0	12.1
N#CCC(=S)CN	N#CCC(S)C=N	-3.7	-4.0
N#CCC(=S)CN	N#CC=C(S)CN	-4.5	-4.1
N#CCC(=S)CN	N#CCC(S)=CN	-7.9	-7.9